# Isomers of C17H29ClN2O2S (computed, gas phase, 298.15 K, ±0.3 kcal/mol)

| isomer | enthalpy above the lowest of these (kcal/mol) |
| --- | --- |
| CC(=O)N[C@@]1(C)C[C@@H]2CNCC[C@]2([C@@H](O)[C@H]2CCCCS2)[C@H]1Cl | 2.0 |
| CC(=O)N[C@@]1(C)C[C@@H]2CNCC[C@@]2([C@@H](O)[C@@H]2CCCCS2)[C@@H]1Cl | 4.5 |
| CC(=O)N[C@@]1(C)C[C@@H]2CNCC[C@@]2([C@H](O)[C@H]2CCCCS2)[C@H]1Cl | 0.0 |